# Computed conformers (isolated molecules, atoms numbered as in the SMILES, hydrogens last, ±0.004 eV)

## CC(=O)C(=S)CCCl

conformer: shape | ΔE (eV)
1: C1-C2-C4-S5 -29°; C2-C4-C6-C7 -55°; C4-C6-C7-Cl8 -55° | 0.000
2: C1-C2-C4-S5 32°; C2-C4-C6-C7 103°; C4-C6-C7-Cl8 -60° | 0.013
3: C1-C2-C4-S5 -12°; C2-C4-C6-C7 84°; C4-C6-C7-Cl8 180° | 0.028

## CC(=O)C(=S)CN

1: C1-C2-C4-S5 2°; C2-C4-C6-N7 -180°; C4-C6-N7-H13 58° | 0.000
2: C1-C2-C4-S5 31°; C2-C4-C6-N7 51°; C4-C6-N7-H13 -83° | 0.058
3: C1-C2-C4-S5 49°; C2-C4-C6-N7 65°; C4-C6-N7-H13 -157° | 0.078

## CC(=O)C(=S)C[SiH3]

1: C1-C2-C4-S5 -1°; C2-C4-C6-Si7 87° | 0.000
2: C1-C2-C4-S5 4°; C2-C4-C6-Si7 87° | 0.001
3: C1-C2-C4-S5 23°; C2-C4-C6-Si7 -68° | 0.013

## CC(=O)C(=S)Cc1ccc(C#N)cc1

1: C1-C2-C4-S5 13°; C2-C4-C6-C7 79°; C4-C6-C7-C8 82° | 0.000
2: C1-C2-C4-S5 16°; C2-C4-C6-C7 77°; C4-C6-C7-C8 82° | 0.000

## CC(=O)CC(=S)Br

1: C1-C2-C4-C5 -43°; C2-C4-C5-S6 111° | 0.000
2: C1-C2-C4-C5 167°; C2-C4-C5-S6 104° | 0.016

## CC(=O)CC(=S)C1CC1

1: C1-C2-C4-C5 -88°; C2-C4-C5-S6 107°; C4-C5-C7-C8 -144° | 0.000
2: C1-C2-C4-C5 -166°; C2-C4-C5-S6 112°; C4-C5-C7-C8 -143° | 0.047
3: C1-C2-C4-C5 63°; C2-C4-C5-S6 -91°; C4-C5-C7-C8 46° | 0.077
4: C1-C2-C4-C5 -161°; C2-C4-C5-S6 87°; C4-C5-C7-C8 25° | 0.132